Reaction energies (calculated, isolated molecules, 298.15 K, ±0.6 kcal/mol):

reaction,type,ΔH (kcal/mol),ΔG (kcal/mol)
CC(=O)C(C)CC(C)C + hydrogen ([H][H]) = CC(C)CC(C)C(C)O,hydrogenation of the C=O bond,-12.5,-3.3
CC(=O)C(C)CC(C)C + methane (C) = CC(=O)C(C)C + isobutane (CC(C)C),exchange of groups with methane,2.5,0.7
CC(=O)C(C)CC(C)C + hydroxylamine (NO) = CC(=NO)C(C)CC(C)C + water (O),oxime formation,-11.5,-9.9
CC(=O)C(C)CC(C)C + hydrogen cyanide (C#N) = CC(C)CC(C)C(C)(O)C#N,addition of hydrogen cyanide to the carbonyl group,-9.9,2.0
CC(=O)C(C)CC(C)C + methane (C) = ethane (CC) + CC(=O)CCC(C)C,exchange of groups with methane,3.5,2.4
CC(=O)C(C)CC(C)C + water (O) = CC(C)CC(C)C(C)(O)O,hydration of the carbonyl group,-4.4,7.9
CC(=O)C(C)CC(C)C + chlorine (ClCl) = CC(=O)C(C)(Cl)CC(C)C + hydrogen chloride (Cl),chlorination of a saturated carbon,-30.4,-28.8
CC(=O)C(C)CC(C)C + methanol (CO) = COC(C)(O)C(C)CC(C)C,addition of methanol to the carbonyl group,-7.2,6.7
CC(=O)C(C)CC1CC1 + water (O) = CC(CC1CC1)C(C)(O)O,hydration of the carbonyl group,-4.2,7.8
CC(=O)C(C)CC1CC1 + methane (C) = ethane (CC) + CC(=O)CCC1CC1,exchange of groups with methane,3.7,2.4
CC(=O)C(C)CC1CC1 + hydroxylamine (NO) = CC(=NO)C(C)CC1CC1 + water (O),oxime formation,-10.5,-8.9
CC(=O)C(C)CC1CC1 + hydrogen cyanide (C#N) = CC(CC1CC1)C(C)(O)C#N,addition of hydrogen cyanide to the carbonyl group,-10.1,1.5
CC(=O)C(C)CC1CC1 + hydrogen ([H][H]) = CC(=O)C(C)CC(C)C,opening of the three-membered ring with hydrogen,-36.9,-29.0
CC(=O)C(C)CC1CC1 + methanol (CO) = COC(C)(O)C(C)CC1CC1,addition of methanol to the carbonyl group,-7.5,6.3
CC(=O)C(C)CC1CC1 + methylamine (CN) = CN=C(C)C(C)CC1CC1 + water (O),imine formation with methylamine,0.5,1.8
CC(=O)C(C)CC1CC1 + chlorine (ClCl) = CC(=O)C(C)C(Cl)C1CC1 + hydrogen chloride (Cl),chlorination of a saturated carbon,-31.1,-30.4
CC(=O)C(C)CCN + methanol (CO) = COC(C)(O)C(C)CCN,addition of methanol to the carbonyl group,-7.7,6.6
CC(=O)C(C)CCN + methane (C) = ethane (CC) + CC(C=O)CCN,exchange of groups with methane,10.8,9.7
CC(=O)C(C)CCN + hydrogen cyanide (C#N) = CC(CCN)C(C)(O)C#N,addition of hydrogen cyanide to the carbonyl group,-12.5,0.2
CC(=O)C(C)CCN + chlorine (ClCl) = CC(=O)C(C)(Cl)CCN + hydrogen chloride (Cl),chlorination of a saturated carbon,-29.1,-28.5
CC(=O)C(C)CCN + methylamine (CN) = CN=C(C)C(C)CCN + water (O),imine formation with methylamine,0.6,1.6
CC(=O)C(C)CCN + hydrogen ([H][H]) = CC(O)C(C)CCN,hydrogenation of the C=O bond,-10.9,-2.3
CC(=O)C(C)CCN + water (O) = CC(CCN)C(C)(O)O,hydration of the carbonyl group,-4.1,8.8
CC(=O)C(C)CCN + methane (C) = CC(=O)C(C)C + ethylamine (CCN),exchange of groups with methane,4.7,1.7
CC(=O)C(C)CF + water (O) = CC(CF)C(C)(O)O,hydration of the carbonyl group,-6.8,6.0
CC(=O)C(C)CF + chlorine (ClCl) = CC(=O)C(C)(Cl)CF + hydrogen chloride (Cl),chlorination of a saturated carbon,-29.7,-28.4
CC(=O)C(C)CF + hydroxylamine (NO) = CC(=NO)C(C)CF + water (O),oxime formation,-11.4,-9.6
CC(=O)C(C)CF + chlorine (ClCl) = CC(=O)C(CF)CCl + hydrogen chloride (Cl),chlorination of a saturated carbon,-27.9,-27.0
CC(=O)C(C)CF + methylamine (CN) = CN=C(C)C(C)CF + water (O),imine formation with methylamine,-1.3,0.1
CC(=O)C(C)CF + methanol (CO) = COC(C)(O)C(C)CF,addition of methanol to the carbonyl group,-10.2,4.2
CC(=O)C(C)CF + hydrogen cyanide (C#N) = CC(CF)C(C)(O)C#N,addition of hydrogen cyanide to the carbonyl group,-12.1,0.4
CC(=O)C(C)CF + hydrogen ([H][H]) = CC(O)C(C)CF,hydrogenation of the C=O bond,-14.6,-4.7
CC(=O)C(C)CS + hydrogen cyanide (C#N) = CC(CS)C(C)(O)C#N,addition of hydrogen cyanide to the carbonyl group,-10.5,1.9
CC(=O)C(C)CS + methanol (CO) = COC(C)(O)C(C)CS,addition of methanol to the carbonyl group,-8.6,5.7
CC(=O)C(C)CS + hydrogen ([H][H]) = CC(O)C(C)CS,hydrogenation of the C=O bond,-12.8,-3.7
CC(=O)C(C)CS + chlorine (ClCl) = CC(=O)C(C)C(S)Cl + hydrogen chloride (Cl),chlorination of a saturated carbon,-27.1,-26.4
CC(=O)C(C)CS + methylamine (CN) = CN=C(C)C(C)CS + water (O),imine formation with methylamine,-0.6,0.7
CC(=O)C(C)CS + hydroxylamine (NO) = CC(=NO)C(C)CS + water (O),oxime formation,-10.4,-8.7
CC(=O)C(C)CS + methane (C) = ethane (CC) + CC(C=O)CS,exchange of groups with methane,10.1,9.6
CC(=O)C(C)CS + methane (C) = 2-butanone (CCC(C)=O) + CCS,exchange of groups with methane,4.3,1.4
CC(=O)C(C)CS(C)(=O)=O + methane (C) = acetone (CC(C)=O) + CCCS(C)(=O)=O,exchange of groups with methane,4.8,1.4
CC(=O)C(C)CS(C)(=O)=O + hydrogen ([H][H]) = CC(O)C(C)CS(C)(=O)=O,hydrogenation of the C=O bond,-13.2,-3.4
CC(=O)C(C)CS(C)(=O)=O + methane (C) = 2-butanone (CCC(C)=O) + CCS(C)(=O)=O,exchange of groups with methane,4.5,0.9
CC(=O)C(C)CS(C)(=O)=O + chlorine (ClCl) = CC(=O)C(C)CS(=O)(=O)CCl + hydrogen chloride (Cl),chlorination of a saturated carbon,-22.1,-21.7
CC(=O)C(C)CS(C)(=O)=O + hydrogen cyanide (C#N) = CC(CS(C)(=O)=O)C(C)(O)C#N,addition of hydrogen cyanide to the carbonyl group,-10.0,1.9
CC(=O)C(C)CS(C)(=O)=O + hydroxylamine (NO) = CC(=NO)C(C)CS(C)(=O)=O + water (O),oxime formation,-9.3,-7.7
CC(=O)C(C)CS(C)(=O)=O + chlorine (ClCl) = CC(=O)C(CCl)CS(C)(=O)=O + hydrogen chloride (Cl),chlorination of a saturated carbon,-26.6,-26.1
CC(=O)C(C)CS(C)(=O)=O + water (O) = CC(CS(C)(=O)=O)C(C)(O)O,hydration of the carbonyl group,-4.8,7.7
CC(=O)C(C)C[N+](=O)[O-] + chlorine (ClCl) = CC(C[N+](=O)[O-])C(=O)CCl + hydrogen chloride (Cl),chlorination of a saturated carbon,-25.1,-24.2
CC(=O)C(C)C[N+](=O)[O-] + chlorine (ClCl) = CC(=O)C(C)(Cl)C[N+](=O)[O-] + hydrogen chloride (Cl),chlorination of a saturated carbon,-27.8,-26.4
CC(=O)C(C)C[N+](=O)[O-] + hydroxylamine (NO) = CC(=NO)C(C)C[N+](=O)[O-] + water (O),oxime formation,-10.4,-9.1
CC(=O)C(C)C[N+](=O)[O-] + methylamine (CN) = CN=C(C)C(C)C[N+](=O)[O-] + water (O),imine formation with methylamine,-1.0,-0.1
CC(=O)C(C)C[N+](=O)[O-] + methanol (CO) = COC(C)(O)C(C)C[N+](=O)[O-],addition of methanol to the carbonyl group,-7.7,6.4
CC(=O)C(C)C[N+](=O)[O-] + 3 hydrogen ([H][H]) = CC(=O)C(C)CN + 2 water (O),reduction of the nitro group with hydrogen,-102.9,-99.7
CC(=O)C(C)C[N+](=O)[O-] + hydrogen cyanide (C#N) = CC(C[N+](=O)[O-])C(C)(O)C#N,addition of hydrogen cyanide to the carbonyl group,-8.6,2.9
CC(=O)C(C)C[N+](=O)[O-] + methane (C) = ethane (CC) + CC(=O)CC[N+](=O)[O-],exchange of groups with methane,3.8,2.7
CC(=O)CC(C)C(C)(C)C + chlorine (ClCl) = CC(=O)CC(CCl)C(C)(C)C + hydrogen chloride (Cl),chlorination of a saturated carbon,-28.6,-27.7
CC(=O)CC(C)C(C)(C)C + methanol (CO) = COC(C)(O)CC(C)C(C)(C)C,addition of methanol to the carbonyl group,-6.2,8.1
CC(=O)CC(C)C(C)(C)C + hydroxylamine (NO) = CC(CC(C)C(C)(C)C)=NO + water (O),oxime formation,-10.7,-9.1
CC(=O)CC(C)C(C)(C)C + water (O) = CC(CC(C)(O)O)C(C)(C)C,hydration of the carbonyl group,-3.6,8.7
CC(=O)CC(C)C(C)(C)C + methane (C) = acetone (CC(C)=O) + CC(C)C(C)(C)C,exchange of groups with methane,2.8,0.3
CC(=O)CC(C)C(C)(C)C + hydrogen cyanide (C#N) = CC(CC(C)(O)C#N)C(C)(C)C,addition of hydrogen cyanide to the carbonyl group,-9.2,2.7
CC(=O)CC(C)C(C)(C)C + chlorine (ClCl) = CC(=O)CC(C)(Cl)C(C)(C)C + hydrogen chloride (Cl),chlorination of a saturated carbon,-30.1,-28.6
CC(=O)CC(C)C(C)(C)C + methylamine (CN) = CN=C(C)CC(C)C(C)(C)C + water (O),imine formation with methylamine,0.4,1.7
CC(=O)CC(C)C(C)=O + methylamine (CN) = CN=C(C)CC(C)C(C)=O + water (O),imine formation with methylamine,-0.4,0.8
CC(=O)CC(C)C(C)=O + chlorine (ClCl) = CC(=O)C(C)CC(=O)CCl + hydrogen chloride (Cl),chlorination of a saturated carbon,-25.0,-24.3
CC(=O)CC(C)C(C)=O + water (O) = CC(=O)CC(C)C(C)(O)O,hydration of the carbonyl group,-5.0,7.9
CC(=O)CC(C)C(C)=O + hydrogen ([H][H]) = CC(=O)CC(C)C(C)O,hydrogenation of the C=O bond,-12.8,-3.2
CC(=O)CC(C)C(C)=O + methanol (CO) = COC(C)(O)C(C)CC(C)=O,addition of methanol to the carbonyl group,-7.6,6.9
CC(=O)CC(C)C(C)=O + hydrogen cyanide (C#N) = CC(=O)CC(C)C(C)(O)C#N,addition of hydrogen cyanide to the carbonyl group,-9.7,2.6
CC(=O)CC(C)C(C)=O + hydroxylamine (NO) = CC(=O)C(C)CC(C)=NO + water (O),oxime formation,-9.8,-8.2
CC(=O)CC(C)C(C)=O + chlorine (ClCl) = CC(=O)CC(C)C(=O)CCl + hydrogen chloride (Cl),chlorination of a saturated carbon,-25.6,-24.8
CC(=O)CC(C)C(F)(F)F + chlorine (ClCl) = CC(=O)CC(C)(Cl)C(F)(F)F + hydrogen chloride (Cl),chlorination of a saturated carbon,-25.0,-23.5
CC(=O)CC(C)C(F)(F)F + water (O) = CC(CC(C)(O)O)C(F)(F)F,hydration of the carbonyl group,-3.3,9.2
CC(=O)CC(C)C(F)(F)F + methane (C) = ethane (CC) + CC(CC=O)C(F)(F)F,exchange of groups with methane,10.3,10.0
CC(=O)CC(C)C(F)(F)F + chlorine (ClCl) = CC(=O)CC(CCl)C(F)(F)F + hydrogen chloride (Cl),chlorination of a saturated carbon,-26.1,-25.2
CC(=O)CC(C)C(F)(F)F + hydrogen cyanide (C#N) = CC(CC(C)(O)C#N)C(F)(F)F,addition of hydrogen cyanide to the carbonyl group,-7.0,5.2
CC(=O)CC(C)C(F)(F)F + hydroxylamine (NO) = CC(CC(C)C(F)(F)F)=NO + water (O),oxime formation,-10.0,-8.4
CC(=O)CC(C)C(F)(F)F + methane (C) = 2-butanone (CCC(C)=O) + CCC(F)(F)F,exchange of groups with methane,3.5,0.7
CC(=O)CC(C)C(F)(F)F + methylamine (CN) = CN=C(C)CC(C)C(F)(F)F + water (O),imine formation with methylamine,-0.4,0.8
CC(=O)CC(C)C1CC1 + hydrogen ([H][H]) = CC(O)CC(C)C1CC1,hydrogenation of the C=O bond,-12.8,-3.6
CC(=O)CC(C)C1CC1 + hydrogen ([H][H]) = CC(=O)CC(C)C(C)C,opening of the three-membered ring with hydrogen,-35.5,-27.6
CC(=O)CC(C)C1CC1 + methane (C) = ethane (CC) + CC(CC=O)C1CC1,exchange of groups with methane,10.0,9.5
CC(=O)CC(C)C1CC1 + hydrogen ([H][H]) = CCCC(C)CC(C)=O,opening of the three-membered ring with hydrogen,-35.0,-27.4
CC(=O)CC(C)C1CC1 + hydrogen cyanide (C#N) = CC(CC(C)(O)C#N)C1CC1,addition of hydrogen cyanide to the carbonyl group,-9.5,3.1
CC(=O)CC(C)C1CC1 + hydroxylamine (NO) = CC(CC(C)C1CC1)=NO + water (O),oxime formation,-10.8,-8.4
CC(=O)CC(C)C1CC1 + water (O) = CC(CC(C)(O)O)C1CC1,hydration of the carbonyl group,-3.3,9.1
CC(=O)CC(C)C1CC1 + methanol (CO) = COC(C)(O)CC(C)C1CC1,addition of methanol to the carbonyl group,-6.3,7.7
CC(=O)CC(C)N(C)C + hydrogen ([H][H]) = CC(O)CC(C)N(C)C,hydrogenation of the C=O bond,-15.5,-5.4
CC(=O)CC(C)N(C)C + methane (C) = ethane (CC) + CC(=O)CCN(C)C,exchange of groups with methane,3.6,2.7
CC(=O)CC(C)N(C)C + hydroxylamine (NO) = CC(CC(C)N(C)C)=NO + water (O),oxime formation,-9.8,-7.8
CC(=O)CC(C)N(C)C + methane (C) = acetaldehyde (CC=O) + CCC(C)N(C)C,exchange of groups with methane,10.5,8.3
CC(=O)CC(C)N(C)C + methanol (CO) = COC(C)(O)CC(C)N(C)C,addition of methanol to the carbonyl group,-9.9,4.3
CC(=O)CC(C)N(C)C + hydrogen cyanide (C#N) = CC(CC(C)(O)C#N)N(C)C,addition of hydrogen cyanide to the carbonyl group,-16.0,-3.5
CC(=O)CC(C)N(C)C + water (O) = CC(CC(C)(O)O)N(C)C,hydration of the carbonyl group,-9.5,3.2
CC(=O)CC(C)N(C)C + chlorine (ClCl) = CC(CC(=O)CCl)N(C)C + hydrogen chloride (Cl),chlorination of a saturated carbon,-24.4,-23.1